Bonds broken and formed (calculated, gas phase, 298.15 K, bond dissociation enthalpies in kJ/mol, from a machine-learned potential, ±2 kJ/mol)

COC(=O)C1CCC(=O)N1 + CCl → COC(C)=O + O=C1CCC(Cl)N1: ΔH -26.3 kJ/mol
  broken: C-C in COC(=O)C1CCC(=O)N1 358.8, C-Cl in CCl 349.7
  formed: C-C in COC(C)=O 395.3, C-Cl in O=C1CCC(Cl)N1 339.5

COCC1CCC(=O)N1 + Br → CBr + O=C1CCC(CO)N1: ΔH -16.3 kJ/mol
  broken: C-O in COCC1CCC(=O)N1 355.7, Br-H in Br 364.7
  formed: C-Br in CBr 293.5, O-H in O=C1CCC(CO)N1 443.2